**Geometry and vibrations (calculated, gas phase, Å, at the energy minimum)**

C=C(CF)CO/C=C\c1ccc(OC)cc1, C13H15FO2

31
C=C(CF)CO/C=C\c1ccc(OC)cc1
C -3.6435 -2.5092 1.5825
C -2.7697 -1.5111 1.7068
C -2.9662 -0.2018 1.0139
F -2.9329 0.8303 1.9493
C -1.5146 -1.6382 2.5195
O -0.3664 -1.2923 1.7493
C -0.0536 -2.2079 0.7913
C 0.6647 -1.9225 -0.3019
C 1.1916 -0.6369 -0.7546
C 1.8795 -0.5955 -1.9780
C 2.3890 0.5835 -2.4860
C 2.2237 1.7751 -1.7781
O 2.7532 2.8870 -2.3555
C 2.5882 4.1067 -1.6601
C 1.5512 1.7617 -0.5602
C 1.0446 0.5650 -0.0570
H -3.4656 -3.4715 2.0432
H -4.5558 -2.3889 1.0146
H -3.9279 -0.1654 0.5061
H -2.1618 -0.0137 0.3025
H -1.4145 -2.6537 2.9119
H -1.5235 -0.9355 3.3495
H -0.4034 -3.2167 0.9811
H 0.8738 -2.7724 -0.9386
H 2.0111 -1.5122 -2.5386
H 2.9160 0.6081 -3.4288
H 3.0656 4.8660 -2.2702
H 3.0687 4.0717 -0.6810
H 1.5317 4.3502 -1.5360
H 1.4133 2.6671 0.0100
H 0.5336 0.5729 0.8929

Harmonic vibrations (cm^-1): 10, 28, 31, 67, 83, 93, 115, 147, 208, 233, 246, 267, 306, 308, 337, 400, 424, 435, 479, 512, 527, 569, 610, 642, 698, 721, 733, 769, 795, 828, 840, 850, 865, 929, 948, 962, 979, 980, 991, 1030, 1038, 1050, 1073, 1083, 1124, 1135, 1183, 1200, 1213, 1222, 1258, 1268, 1290, 1312, 1338, 1342, 1353, 1390, 1407, 1438, 1456, 1468, 1480, 1501, 1506, 1510, 1518, 1554, 1619, 1660, 1706, 1712, 3022, 3034, 3062, 3090, 3122, 3123, 3144, 3150, 3157, 3173, 3183, 3206, 3214, 3231, 3234
Zero-point energy: 667.2 kJ/mol
Entropy at 298.15 K (vibrations below 60 cm^-1 counted as 60): 531.7 J/(mol K)
Rotational constants (GHz): 0.979, 0.239, 0.208

C[Si](C)(C)c1cc(S(=O)(=O)C(=O)c2noc(CS)n2)cnn1, C11H14N4O4S2Si

36
C[Si](C)(C)c1cc(S(=O)(=O)C(=O)c2noc(CS)n2)cnn1
C -0.8574 -2.4627 -3.1022
Si 0.6303 -1.4691 -3.6325
C 1.9435 -2.5599 -4.3717
C 0.1522 -0.1026 -4.7998
C 1.3580 -0.6611 -2.0819
C 0.8732 -0.8442 -0.7808
C 1.5199 -0.1701 0.2298
S 1.0083 -0.3449 1.9083
O 0.3261 -1.5938 2.0463
O 2.0935 0.0344 2.7561
C -0.2792 0.9762 2.0082
O -0.5403 1.6288 1.0395
C -0.9483 1.1401 3.3193
N -0.6080 0.4231 4.3573
O -1.4633 0.8783 5.3435
C -2.2284 1.8294 4.7814
C -3.2136 2.5302 5.6341
S -2.4830 3.9951 6.4230
N -1.9636 2.0372 3.5313
C 2.6111 0.6302 -0.0924
N 3.0456 0.7722 -1.3429
N 2.4153 0.1352 -2.3275
H -0.5872 -3.2517 -2.3986
H -1.3204 -2.9401 -3.9670
H -1.6139 -1.8323 -2.6322
H 2.2234 -3.3633 -3.6897
H 1.5937 -3.0128 -5.3006
H 2.8370 -1.9757 -4.5921
H -0.2460 -0.5062 -5.7317
H 1.0226 0.5098 -5.0353
H -0.6072 0.5450 -4.3605
H 0.0328 -1.4923 -0.5715
H -4.0736 2.8100 5.0345
H -3.5331 1.8800 6.4444
H -2.2846 4.6681 5.2840
H 3.1647 1.1598 0.6699

Harmonic vibrations (cm^-1): 11, 17, 20, 28, 39, 53, 77, 85, 89, 108, 144, 151, 159, 168, 177, 184, 189, 192, 200, 204, 222, 243, 246, 270, 309, 339, 349, 367, 374, 411, 430, 479, 507, 594, 624, 630, 634, 659, 682, 698, 707, 712, 749, 757, 759, 768, 783, 786, 811, 817, 869, 871, 879, 931, 938, 962, 965, 994, 1019, 1025, 1080, 1086, 1132, 1139, 1178, 1185, 1229, 1271, 1289, 1290, 1298, 1341, 1368, 1395, 1400, 1412, 1456, 1461, 1461, 1466, 1467, 1471, 1479, 1513, 1567, 1600, 1624, 1784, 2706, 3026, 3031, 3031, 3100, 3109, 3110, 3114, 3115, 3122, 3124, 3166, 3196, 3208
Zero-point energy: 658.3 kJ/mol
Entropy at 298.15 K (vibrations below 60 cm^-1 counted as 60): 701.0 J/(mol K)
Rotational constants (GHz): 0.550, 0.085, 0.082

C[C@@H]1CNC[C@H]1NCOC(F)(F)F, C7H13F3N2O

26
C[C@@H]1CNC[C@H]1NCOC(F)(F)F
C 1.8346 -0.3187 -0.7567
C 0.9967 0.4768 0.2330
C 1.8156 0.9125 1.4548
N 1.5839 -0.1776 2.4006
C 0.1440 -0.3752 2.3518
C -0.1420 -0.3903 0.8497
N -1.5132 0.0187 0.5910
C -2.0574 -0.2951 -0.6588
O -1.3725 0.4473 -1.7413
C -1.6465 0.0242 -2.9719
F -1.0357 0.8069 -3.8466
F -2.9607 0.0383 -3.2460
F -1.2345 -1.2359 -3.1898
H 1.2177 -0.7089 -1.5662
H 2.6161 0.3006 -1.1965
H 2.3107 -1.1589 -0.2498
H 0.5612 1.3389 -0.2703
H 1.4431 1.8742 1.8359
H 2.8766 1.0192 1.2333
H 1.9088 0.0446 3.3312
H -0.1567 -1.2958 2.8473
H -0.4170 0.4591 2.8029
H -0.0487 -1.4111 0.4735
H -1.6884 0.9764 0.8602
H -3.1058 -0.0148 -0.7032
H -1.9302 -1.3555 -0.8681

Harmonic vibrations (cm^-1): 21, 38, 54, 69, 129, 182, 224, 242, 254, 300, 341, 384, 436, 441, 489, 499, 575, 603, 625, 644, 687, 713, 827, 858, 868, 898, 956, 974, 990, 1009, 1033, 1056, 1068, 1132, 1149, 1153, 1174, 1184, 1224, 1240, 1249, 1263, 1280, 1300, 1307, 1319, 1330, 1365, 1383, 1408, 1418, 1444, 1445, 1506, 1506, 1512, 1521, 1526, 1533, 2933, 2954, 3032, 3054, 3081, 3082, 3090, 3108, 3112, 3114, 3151, 3548, 3558
Zero-point energy: 563.3 kJ/mol
Entropy at 298.15 K (vibrations below 60 cm^-1 counted as 60): 470.9 J/(mol K)
Rotational constants (GHz): 1.694, 0.401, 0.359

CCCC[C@@H](CBr)C(F)(F)F, C7H12BrF3

23
CCCC[C@@H](CBr)C(F)(F)F
C 1.6910 1.3743 2.4822
C 0.5734 0.4192 2.0906
C 0.4001 0.3186 0.5811
C -0.7187 -0.6492 0.2157
C -1.0185 -0.8200 -1.2755
C -1.3042 0.4789 -2.0156
Br -2.8671 1.3724 -1.2903
C 0.0867 -1.5484 -2.0179
F 1.1860 -0.7981 -2.1798
F 0.4603 -2.6649 -1.3867
F -0.3165 -1.9083 -3.2458
H 1.4932 2.3777 2.1046
H 1.7998 1.4394 3.5636
H 2.6445 1.0454 2.0684
H 0.7784 -0.5749 2.4951
H -0.3678 0.7475 2.5382
H 1.3431 0.0031 0.1312
H 0.1802 1.3145 0.1872
H -1.6425 -0.3101 0.6864
H -0.5001 -1.6324 0.6342
H -1.8890 -1.4716 -1.3750
H -0.4861 1.1851 -1.9300
H -1.5263 0.3016 -3.0620

Harmonic vibrations (cm^-1): 21, 53, 59, 88, 117, 143, 162, 204, 242, 258, 296, 321, 385, 424, 521, 565, 595, 653, 724, 738, 782, 820, 884, 917, 938, 973, 1042, 1079, 1114, 1116, 1142, 1174, 1192, 1224, 1255, 1275, 1297, 1302, 1332, 1347, 1364, 1389, 1407, 1419, 1425, 1493, 1494, 1496, 1506, 1508, 1518, 3024, 3032, 3036, 3054, 3059, 3068, 3080, 3102, 3110, 3117, 3118, 3183
Zero-point energy: 489.1 kJ/mol
Entropy at 298.15 K (vibrations below 60 cm^-1 counted as 60): 478.6 J/(mol K)
Rotational constants (GHz): 0.655, 0.551, 0.332

O=C(Nc1cccc(NO)c1)N(/C=N/O)c1nc[nH]n1, C10H11N7O3

31
O=C(Nc1cccc(NO)c1)N(/C=N/O)c1nc[nH]n1
O -1.4802 0.7769 -1.2036
C -0.4817 0.9643 -0.5416
N 0.1402 0.0438 0.2396
C -0.2194 -1.3061 0.4005
C 0.4638 -2.0152 1.3943
C 0.1681 -3.3503 1.6077
C -0.7940 -4.0054 0.8450
C -1.4616 -3.2913 -0.1413
N -2.3934 -3.9059 -1.0071
O -3.0158 -5.0321 -0.4018
C -1.1852 -1.9413 -0.3691
N 0.1436 2.2365 -0.5345
C -0.5750 3.2834 -1.1170
N -0.1727 4.4846 -1.0083
O -1.0889 5.3340 -1.6591
C 1.4311 2.4610 -0.0339
N 1.8102 2.0980 1.2232
C 3.0692 2.4875 1.2684
N 3.4068 3.0569 0.1053
N 2.3718 3.0364 -0.7582
H 0.8190 0.3995 0.8973
H 1.2113 -1.5138 1.9946
H 0.6904 -3.8919 2.3836
H -1.0363 -5.0406 1.0210
H -3.1444 -3.2628 -1.2229
H -2.8160 -5.7417 -1.0163
H -1.7189 -1.3928 -1.1282
H -1.4821 2.9855 -1.6233
H -0.6805 6.1935 -1.5426
H 3.7422 2.3798 2.1001
H 4.2788 3.4696 -0.1717

Harmonic vibrations (cm^-1): 19, 31, 43, 60, 82, 83, 102, 110, 121, 160, 199, 244, 252, 268, 308, 333, 337, 347, 370, 400, 434, 454, 463, 495, 569, 573, 583, 634, 648, 683, 700, 709, 752, 753, 786, 801, 829, 866, 868, 883, 900, 966, 980, 980, 984, 997, 999, 1012, 1065, 1101, 1114, 1131, 1183, 1187, 1212, 1236, 1269, 1283, 1298, 1311, 1336, 1364, 1374, 1391, 1440, 1457, 1495, 1504, 1520, 1539, 1563, 1610, 1658, 1669, 1713, 1771, 3176, 3197, 3212, 3232, 3234, 3277, 3524, 3537, 3675, 3828, 3855
Zero-point energy: 608.4 kJ/mol
Entropy at 298.15 K (vibrations below 60 cm^-1 counted as 60): 579.9 J/(mol K)
Rotational constants (GHz): 0.660, 0.162, 0.134

Nc1ccc([C@H]2CC[C@H](CCl)CC2)cc1, C13H18ClN

33
Nc1ccc([C@H]2CC[C@H](CCl)CC2)cc1
N -2.4158 -3.6176 -3.4062
C -1.7494 -2.6491 -2.6464
C -1.3402 -1.4472 -3.2209
C -0.7341 -0.4669 -2.4439
C -0.5169 -0.6451 -1.0797
C 0.1349 0.4314 -0.2495
C -0.8138 0.9872 0.8156
C -0.1564 2.0995 1.6250
C 1.1419 1.6248 2.2779
C 1.7557 2.7749 3.0501
Cl 3.1795 2.2692 4.0114
C 2.0893 1.0669 1.2212
C 1.4324 -0.0435 0.4095
C -0.9325 -1.8527 -0.5149
C -1.5381 -2.8395 -1.2794
H -2.3167 -4.5537 -3.0498
H -2.1984 -3.5842 -4.3885
H -1.4996 -1.2778 -4.2783
H -0.4222 0.4583 -2.9126
H 0.3911 1.2559 -0.9250
H -1.1085 0.1752 1.4873
H -1.7268 1.3509 0.3414
H 0.0679 2.9427 0.9624
H -0.8463 2.4690 2.3869
H 0.9009 0.8278 2.9895
H 2.1007 3.5574 2.3771
H 1.0485 3.1992 3.7579
H 2.3799 1.8832 0.5498
H 3.0020 0.7039 1.6936
H 1.2100 -0.8898 1.0667
H 2.1184 -0.4118 -0.3549
H -0.7820 -2.0335 0.5419
H -1.8552 -3.7648 -0.8151

Harmonic vibrations (cm^-1): 31, 39, 65, 96, 133, 177, 191, 231, 242, 263, 284, 342, 382, 395, 416, 422, 458, 472, 509, 541, 591, 651, 652, 742, 763, 782, 799, 814, 829, 836, 852, 888, 913, 933, 948, 969, 983, 995, 1033, 1049, 1078, 1087, 1102, 1119, 1127, 1144, 1167, 1194, 1199, 1234, 1243, 1269, 1279, 1299, 1303, 1315, 1330, 1342, 1351, 1356, 1361, 1376, 1386, 1404, 1412, 1472, 1483, 1488, 1491, 1495, 1505, 1558, 1632, 1657, 1675, 3000, 3003, 3007, 3021, 3022, 3027, 3065, 3075, 3076, 3079, 3090, 3138, 3162, 3164, 3179, 3182, 3563, 3664
Zero-point energy: 754.6 kJ/mol
Entropy at 298.15 K (vibrations below 60 cm^-1 counted as 60): 496.3 J/(mol K)
Rotational constants (GHz): 1.987, 0.178, 0.175